Computed geometry and vibrations (isolated molecules, Å, at the energy minimum)

O=C(OCCl)c1cccc([N+](=O)[O-])c1, C8H6ClNO4:

Harmonic vibrations (cm^-1): 29, 38, 54, 82, 116, 152, 193, 251, 308, 356, 370, 422, 432, 474, 503, 554, 663, 675, 728, 730, 762, 790, 818, 839, 905, 952, 972, 1018, 1018, 1024, 1032, 1101, 1112, 1150, 1181, 1281, 1300, 1321, 1349, 1381, 1389, 1468, 1486, 1519, 1597, 1634, 1669, 1803, 3126, 3206, 3209, 3219, 3237, 3252
Zero-point energy: 360 kJ/mol
Entropy at 298.15 K (vibrations below 60 cm^-1 counted as 60): 468.4 J/(mol K)
Rotational constants (GHz): 1.168, 0.302, 0.251

20
C8H6ClNO4
O 2.1784 -1.0722 -1.4226
C 1.0299 -0.8657 -1.1403
O -0.0171 -1.4220 -1.7995
C 0.3279 -2.3303 -2.8162
Cl 0.6186 -3.9485 -2.1504
C 0.5788 0.0326 -0.0470
C 1.5558 0.7020 0.6890
C 1.1893 1.5587 1.7181
C -0.1532 1.7535 2.0202
C -1.1035 1.0728 1.2752
N -2.5261 1.2762 1.5872
O -3.3431 0.6515 0.9294
O -2.7987 2.0592 2.4841
C -0.7700 0.2118 0.2444
H -0.5273 -2.3930 -3.4754
H 1.2327 -2.0198 -3.3246
H 2.5941 0.5389 0.4395
H 1.9464 2.0784 2.2857
H -0.4712 2.4141 2.8110
H -1.5416 -0.2981 -0.3080

C#CCC(=N)CC(C)C, C8H13N:

Harmonic vibrations (cm^-1): 44, 52, 90, 145, 169, 226, 251, 300, 319, 364, 384, 425, 436, 520, 639, 649, 666, 799, 823, 877, 924, 938, 965, 984, 988, 1011, 1083, 1146, 1162, 1203, 1235, 1262, 1304, 1318, 1370, 1381, 1407, 1415, 1426, 1462, 1478, 1492, 1500, 1511, 1514, 1707, 2180, 3018, 3022, 3029, 3032, 3040, 3077, 3094, 3103, 3108, 3110, 3113, 3426, 3461
Zero-point energy: 503 kJ/mol
Entropy at 298.15 K (vibrations below 60 cm^-1 counted as 60): 423.3 J/(mol K)
Rotational constants (GHz): 3.582, 0.769, 0.750

22
C8H13N
C 2.2734 1.3340 -3.3773
C 1.6899 1.2986 -2.3235
C 0.9465 1.2086 -1.0743
C -0.2665 0.2894 -1.1476
N -0.5956 -0.4033 -2.1606
C -1.1045 0.2314 0.0989
C -0.3648 -0.2890 1.3369
C -1.3173 -0.3206 2.5251
C 0.2261 -1.6698 1.0827
H 2.8005 1.3795 -4.2978
H 0.6137 2.2018 -0.7645
H 1.6076 0.8505 -0.2821
H 0.0651 -0.2491 -2.9237
H -1.4901 1.2332 0.3121
H -1.9561 -0.4157 -0.1135
H 0.4492 0.4016 1.5779
H -1.7363 0.6656 2.7252
H -2.1449 -1.0039 2.3281
H -0.8072 -0.6622 3.4254
H 0.9407 -1.6631 0.2596
H -0.5647 -2.3750 0.8219
H 0.7350 -2.0426 1.9712

CN(CB(O)O)C(=O)CC(F)(F)F, C5H9BF3NO3:

Harmonic vibrations (cm^-1): 37, 43, 56, 67, 104, 136, 166, 207, 253, 273, 281, 345, 366, 416, 458, 470, 530, 543, 583, 595, 630, 655, 728, 805, 823, 830, 869, 872, 953, 1013, 1044, 1096, 1137, 1150, 1160, 1184, 1223, 1282, 1299, 1305, 1332, 1381, 1416, 1451, 1463, 1466, 1488, 1497, 1511, 1552, 1689, 3045, 3048, 3108, 3109, 3122, 3167, 3192, 3625, 3844
Zero-point energy: 428 kJ/mol
Entropy at 298.15 K (vibrations below 60 cm^-1 counted as 60): 485.5 J/(mol K)
Rotational constants (GHz): 1.850, 0.389, 0.353

22
C5H9BF3NO3
C -1.1621 -0.2030 -1.2952
N 0.0107 -0.1487 -0.4431
C 1.2965 -0.4044 -1.1163
B 2.1899 0.9012 -1.3010
O 2.5730 1.6587 -0.2488
O 2.5713 1.2384 -2.5644
C 0.0282 0.0850 0.8779
O 1.0837 0.1806 1.5089
C -1.2823 0.2268 1.6345
C -1.8778 -1.1045 2.0206
F -1.0380 -1.8373 2.7476
F -2.9907 -0.9282 2.7411
F -2.2161 -1.8359 0.9478
H -2.0528 0.1122 -0.7675
H -1.0116 0.4557 -2.1497
H -1.3195 -1.2186 -1.6572
H 1.0671 -0.8612 -2.0764
H 1.8458 -1.1368 -0.5204
H 2.2457 1.2637 0.5761
H 3.1307 2.0190 -2.5609
H -1.0511 0.7542 2.5550
H -2.0406 0.7832 1.0915